Tautomers, calculated (isolated molecules, 298.15 K, ±0.016 eV):

tautomer A: tautomer B | ΔH (A to B) (eV) | ΔG (A to B) (eV) | B at equilibrium (%)
- CN(C)C(=O)CCC=O: CN(C)C(O)=CCC=O | 0.917 | 0.986 | <1
- CN(C)C(=O)CCC=O: CN(C)C(O)=CC=CO | 1.149 | 1.208 | <1
- CN(C)C(=O)CCC=O: CN(C)C(=O)CC=CO | 0.247 | 0.276 | <1
- Oc1ccc(C2CC2)o1: O=C1CC=C(C2CC2)O1 | -0.516 | -0.501 | >99
- CCCC(=O)C(=O)CS: C=CCC(O)C(O)C=S | 1.073 | 1.112 | <1
- CCCC(=O)C(=O)CS: C=CCC(=O)C(O)CS | 0.433 | 0.476 | <1
- CCCC(=O)C(=O)CS: C=CC=C(O)C(O)CS | 0.714 | 0.747 | <1
- CCCC(=O)C(=O)CS: CC=CC(=O)C(O)CS | 0.255 | 0.281 | <1
- O=C(O)CC1CN1: OC(O)=CC1CN1 | 0.785 | 0.775 | <1
- O=CCC(Br)C(F)F: OC=CC(Br)C(F)F | 0.337 | 0.336 | <1
- C=CCOCC(=O)O: C=CCOC=C(O)O | 1.030 | 1.010 | <1
- CC(=O)CCC(=O)Br: C=C(O)CCC(=O)Br | 0.540 | 0.545 | <1
- CC(=O)CCC(=O)Br: CC(O)=CC=C(O)Br | 1.163 | 1.134 | <1
- CC(=O)CCC(=O)Br: C=C(O)CC=C(O)Br | 1.343 | 1.386 | <1
- CC(=O)CCC(=O)Br: CC(=O)CC=C(O)Br | 0.780 | 0.816 | <1
- COC(=O)CO: COC(O)C=O | 0.814 | 0.819 | <1
- COC(=O)CO: COC(O)=CO | 1.202 | 1.226 | <1
- C=NC(=O)CB(O)O: C=NC(O)=CB(O)O | 0.388 | 0.416 | <1
- COC(=O)C(O)N(C)C: COC(O)C(=O)N(C)C | -0.077 | -0.103 | 98
- COC(=O)C(O)N(C)C: COC(O)=C(O)N(C)C | 1.130 | 1.108 | <1
- C=CCNC(=O)CO: C=CCNC(O)=CO | 1.140 | 1.163 | <1
- C=CCNC(=O)CO: C=CCN=C(O)CO | 0.664 | 0.687 | <1
- C=CCNC(=O)CO: C=CCNC(O)C=O | 0.801 | 0.821 | <1